**Computed reaction energies (isolated molecules, 298.15 K, ±0.02 eV)**

reaction: heat of reaction (eV) | Gibbs energy of reaction (eV) | log10 K
Nc1ccc(S)s1 + ClCl -> Nc1sc(S)cc1Cl + Cl: -1.257 | -1.234 | 20.9